**Computed conformers (isolated molecules, atoms numbered as in the SMILES, hydrogens last, ±0.004 eV)**

**COC(=O)/C=C\[C@H](N)O**

| conformer | shape | energy above the lowest (eV) |
| --- | --- | --- |
| 1 | C1-O2-C3-O4 0°; O2-C3-C5-C6 168°; C5-C6-C7-N8 -167°; C6-C7-N8-H16 177°; C6-C7-O9-H18 -72°; hydrogen bond O9-H···O4 2.01 Å | 0.000 |
| 2 | C1-O2-C3-O4 0°; O2-C3-C5-C6 179°; C5-C6-C7-N8 81°; C6-C7-N8-H16 176°; C6-C7-O9-H18 63°; hydrogen bond O9-H···O4 1.86 Å | 0.030 |
| 3 | C1-O2-C3-O4 0°; O2-C3-C5-C6 -171°; C5-C6-C7-N8 -77°; C6-C7-N8-H16 76°; C6-C7-O9-H18 168° | 0.045 |
| 4 | C1-O2-C3-O4 0°; O2-C3-C5-C6 -168°; C5-C6-C7-N8 -85°; C6-C7-N8-H16 59°; C6-C7-O9-H18 79° | 0.101 |

**CC(=O)C[C@@H]1C=C[C@H](CO)C=C1**

| conformer | shape | energy above the lowest (eV) |
| --- | --- | --- |
| 1 | C1-C2-C4-C5 100°; C2-C4-C5-C6 61°; C7-C8-C9-O10 -68°; C8-C9-O10-H24 59°; hydrogen bond O10-H···O3 2.18 Å | 0.000 |
| 2 | C1-C2-C4-C5 -170°; C2-C4-C5-C6 -170°; C7-C8-C9-O10 -65°; C8-C9-O10-H24 -51° | 0.039 |
| 3 | C1-C2-C4-C5 -170°; C2-C4-C5-C6 -169°; C7-C8-C9-O10 174°; C8-C9-O10-H24 71° | 0.081 |
| 4 | C1-C2-C4-C5 169°; C2-C4-C5-C6 -67°; C7-C8-C9-O10 175°; C8-C9-O10-H24 73° | 0.082 |

**CC(=O)C[C@@H]1C=C[C@@H](CO)C=C1**

| conformer | shape | energy above the lowest (eV) |
| --- | --- | --- |
| 1 | C1-C2-C4-C5 169°; C2-C4-C5-C6 -67°; C7-C8-C9-O10 64°; C8-C9-O10-H24 -46° | 0.000 |
| 2 | C1-C2-C4-C5 -168°; C2-C4-C5-C6 -169°; C7-C8-C9-O10 -64°; C8-C9-O10-H24 174° | 0.030 |
| 3 | C1-C2-C4-C5 -168°; C2-C4-C5-C6 -169°; C7-C8-C9-O10 -174°; C8-C9-O10-H24 -75° | 0.031 |
| 4 | C1-C2-C4-C5 -167°; C2-C4-C5-C6 -170°; C7-C8-C9-O10 -62°; C8-C9-O10-H24 76° | 0.034 |
| 5 | C1-C2-C4-C5 67°; C2-C4-C5-C6 47°; C7-C8-C9-O10 63°; C8-C9-O10-H24 -50° | 0.077 |

**CC(=O)Nc1ncccc1C(=O)O**

| conformer | shape | energy above the lowest (eV) |
| --- | --- | --- |
| 1 | C1-C2-N4-C5 0°; C2-N4-C5-N6 0°; C9-C10-C11-O12 -179°; C10-C11-O13-H21 -180°; hydrogen bond N4-H···O12 1.89 Å | 0.000 |
| 2 | C1-C2-N4-C5 1°; C2-N4-C5-N6 0°; C9-C10-C11-O12 0°; C10-C11-O13-H21 180° | 0.108 |
| 3 | C1-C2-N4-C5 -178°; C2-N4-C5-N6 11°; C9-C10-C11-O12 177°; C10-C11-O13-H21 180°; hydrogen bond N4-H···O12 1.86 Å | 0.126 |
| 4 | C1-C2-N4-C5 175°; C2-N4-C5-N6 -137°; C9-C10-C11-O12 -137°; C10-C11-O13-H21 -178° | 0.130 |
| 5 | C1-C2-N4-C5 -169°; C2-N4-C5-N6 136°; C9-C10-C11-O12 -33°; C10-C11-O13-H21 179° | 0.138 |

**CN(/C=C/[C@H]1CO1)CC(F)(F)F**

| conformer | shape | energy above the lowest (eV) |
| --- | --- | --- |
| 1 | C1-N2-C3-C4 -5°; C3-C4-C5-C6 -69°; C1-N2-C8-C9 -73°; N2-C8-C9-F10 61° | 0.000 |
| 2 | C1-N2-C3-C4 5°; C3-C4-C5-C6 -70°; C1-N2-C8-C9 72°; N2-C8-C9-F10 58° | 0.005 |
| 3 | C1-N2-C3-C4 165°; C3-C4-C5-C6 -71°; C1-N2-C8-C9 108°; N2-C8-C9-F10 180° | 0.073 |

**CC(=O)O[C@H]1C[C@H](S)C(=O)O1**

| conformer | shape | energy above the lowest (eV) |
| --- | --- | --- |
| 1 | C1-C2-O4-C5 178°; C2-O4-C5-C6 85°; C6-C7-S8-H19 -157° | 0.000 |
| 2 | C1-C2-O4-C5 -177°; C2-O4-C5-C6 -58°; C6-C7-S8-H19 -167° | 0.019 |
| 3 | C1-C2-O4-C5 177°; C2-O4-C5-C6 162°; C6-C7-S8-H19 -163° | 0.027 |
| 4 | C1-C2-O4-C5 177°; C2-O4-C5-C6 79°; C6-C7-S8-H19 -164° | 0.058 |
| 5 | C1-C2-O4-C5 178°; C2-O4-C5-C6 85°; C6-C7-S8-H19 63° | 0.064 |